# Reaction enthalpies from bond strengths (calculated, isolated molecules, 298.15 K, bond dissociation enthalpies in kJ/mol, ±1.8 kJ/mol)

C=CC(F)CC + F -> C=CC(F)CCF + [H][H]: ΔH 86.5 kJ/mol
  broken: C-H in C=CC(F)CC 425.8, F-H in F 570.3
  formed: C-F in C=CC(F)CCF 474.2, H-H in [H][H] 435.4